Distorted molecules, computed positions (pm) and forces (nN, ±0.014). Atoms in the order of the SMILES, hydrogens last

Br[C@@H]1O[C@H]1Oc1ccccc1

Energy above the relaxed shape: 922 zJ

Positions:
Br1 477.1 140.0 -121.2
C2 323.5 25.3 -31.4
O3 241.8 -43.1 -123.8
C4 191.0 70.0 -28.8
O5 122.2 18.9 80.5
C6 -5.2 -6.5 37.2
C7 -66.9 -14.0 -72.6
C8 -204.8 -38.5 -115.8
C9 -289.0 -42.2 2.8
C10 -219.6 -27.1 132.9
C11 -107.0 -1.7 153.3
H12 369.4 -43.7 43.6
H13 149.1 131.5 -94.8
H14 9.9 -21.3 -189.5
H15 -236.0 -57.1 -206.4
H16 -400.5 -63.6 -25.2
H17 -314.6 -23.5 205.6
H18 -66.2 12.8 246.8

Forces:
Br1 -2.370 -1.520 1.535
C2 5.403 -1.910 -2.880
O3 0.737 2.097 2.667
C4 1.662 -6.899 3.549
O5 -0.348 1.390 -3.953
C6 -3.776 1.548 13.476
C7 1.595 -2.257 -19.756
C8 1.553 1.950 16.706
C9 1.824 -1.160 -6.826
C10 -32.020 -4.051 -3.920
C11 24.904 2.924 -0.501
H12 -0.566 1.989 -0.723
H13 -2.672 5.070 -2.717
H14 -3.173 0.626 5.854
H15 -1.916 -1.021 -7.357
H16 3.301 0.745 2.614
H17 4.571 -0.188 -0.791
H18 1.289 0.673 3.023

Bond to hydrogen, length, relaxed length, force on H away from its neighbour:
C2–H12 111.8 108.1 -1.945
C4–H13 99.5 108.4 6.063
C7–H14 140.1 108.1 -6.658
C8–H15 97.6 108.0 7.636
C9–H16 116.9 108.0 -3.910
C10–H17 119.7 108.0 -4.115
C11–H18 103.0 108.0 3.348

C=C[C@@H](S)S/C=C/C(N)=O

Energy above the relaxed shape: 782 zJ

Positions:
C1 -230.9 142.9 -106.7
C2 -220.5 87.4 27.1
C3 -138.3 125.0 134.2
S4 -235.4 185.3 258.5
S5 -8.5 -7.0 168.1
C6 66.7 -33.9 30.5
C7 177.3 -121.7 8.2
C8 235.7 -132.5 -103.5
N9 341.0 -199.7 -118.8
O10 193.7 -77.0 -210.2
H11 -292.7 96.6 -194.1
H12 -163.0 233.7 -123.9
H13 -275.3 1.2 24.5
H14 -77.2 218.0 115.9
H15 -313.4 66.2 284.7
H16 33.0 38.5 -58.8
H17 214.4 -137.4 98.5
H18 377.8 -252.2 -39.5
H19 400.9 -232.3 -218.7

Forces:
C1 2.369 -0.309 4.303
C2 -1.692 2.832 -13.288
C3 5.572 2.032 -1.357
S4 -3.705 -2.101 5.552
S5 -3.418 0.571 7.302
C6 4.062 0.792 -10.710
C7 -13.794 7.094 11.865
C8 -0.404 4.779 -19.140
N9 14.012 -9.792 -3.387
O10 -0.912 0.092 1.388
H11 1.900 1.533 3.347
H12 -2.084 -2.078 -0.387
H13 -2.156 -3.759 1.897
H14 -0.653 -1.392 -0.764
H15 1.725 2.751 -0.636
H16 1.033 -3.380 2.543
H17 3.560 -3.306 5.800
H18 -0.234 0.408 -0.578
H19 -5.183 3.234 6.252

Bond to hydrogen, length, relaxed length, force on H away from its neighbour:
C1–H11 116.6 107.9 -4.124
C1–H12 114.7 108.2 -2.821
C2–H13 102.2 108.4 4.279
C3–H14 112.8 108.9 -1.378
S4–H15 144.8 133.9 -3.308
C6–H16 119.8 108.5 -4.229
C7–H17 98.9 108.2 7.157
N9–H18 102.0 100.1 -0.744
N9–H19 121.0 100.3 -8.602

CC(C)(C)CSC(=O)Cc1ccc(C#N)cc1

Energy above the relaxed shape: 110 zJ

Positions:
C1 394.4 -48.7 25.7
C2 245.3 -70.5 51.0
C3 224.2 -114.5 195.6
C4 169.9 59.5 24.7
C5 200.1 -180.9 -45.5
S6 25.0 -224.4 -35.3
C7 -39.9 -126.7 -167.6
O8 26.9 -63.5 -245.5
C9 -191.8 -124.2 -168.7
C10 -237.8 -3.0 -91.8
C11 -228.6 123.8 -149.5
C12 -265.6 236.5 -77.9
C13 -312.0 223.2 53.1
C14 -350.7 339.6 127.5
N15 -381.9 433.5 187.6
C16 -321.0 97.0 111.8
C17 -284.5 -26.9 44.7
H18 433.4 28.0 92.7
H19 412.2 -16.2 -76.9
H20 451.1 -140.4 42.8
H21 118.4 -131.0 216.5
H22 260.5 -37.7 264.0
H23 278.2 -206.9 216.7
H24 207.4 138.0 90.5
H25 182.3 91.9 -78.6
H26 63.2 48.0 44.1
H27 254.9 -273.0 -25.6
H28 217.3 -151.4 -149.1
H29 -231.4 -215.2 -123.8
H30 -223.5 -118.4 -272.7
H31 -191.4 133.7 -250.5
H32 -258.7 334.7 -122.6
H33 -356.9 87.5 213.3
H34 -289.8 -113.1 84.9

Forces:
C1 0.014 0.029 0.007
C2 0.025 -0.002 0.021
C3 -0.003 0.016 -0.016
C4 0.027 0.033 0.021
C5 -0.010 -0.042 0.026
S6 0.030 -0.009 0.016
C7 -0.075 -0.033 -0.018
O8 0.050 0.037 -0.030
C9 0.116 0.052 -0.351
C10 -0.852 -2.387 3.031
C11 -0.236 -0.204 0.692
C12 0.020 0.054 -0.060
C13 0.139 -0.663 -0.230
C14 0.007 -0.142 0.040
N15 -0.008 0.049 0.008
C16 0.448 -4.008 -0.125
C17 1.011 16.486 -7.482
H18 -0.011 -0.014 -0.017
H19 0.000 -0.006 0.008
H20 -0.005 -0.004 -0.002
H21 -0.001 0.004 0.008
H22 -0.010 -0.011 -0.009
H23 0.009 -0.012 0.003
H24 -0.010 -0.024 -0.021
H25 0.002 0.006 0.000
H26 -0.029 -0.005 0.000
H27 -0.002 0.017 -0.008
H28 0.005 0.004 -0.011
H29 0.014 0.021 -0.035
H30 0.026 -0.060 -0.051
H31 0.006 -0.108 0.025
H32 -0.002 0.006 0.001
H33 -0.094 0.362 0.155
H34 -0.601 -9.444 4.407

Bond to hydrogen, length, relaxed length, force on H away from its neighbour:
C1–H18 109.1 109.1 -0.024
C1–H19 109.1 109.1 -0.009
C1–H20 109.2 109.2 0.000
C3–H21 109.1 109.1 0.002
C3–H22 109.1 109.1 -0.017
C3–H23 109.1 109.1 0.015
C4–H24 109.1 109.1 -0.033
C4–H25 109.0 109.0 0.002
C4–H26 109.1 109.1 0.029
C5–H27 109.0 109.0 -0.017
C5–H28 109.1 109.1 0.012
C9–H29 108.9 108.9 -0.037
C9–H30 108.9 108.9 0.038
C11–H31 108.1 108.1 -0.031
C12–H32 108.1 108.1 0.005
C16–H33 108.1 108.1 0.145
C17–H34 95.3 108.2 10.439

[SiH3]/C=C\OCBr

Energy above the relaxed shape: 35 zJ

Positions:
Si1 156.6 -60.9 -149.6
C2 128.1 58.8 -11.6
C3 14.4 65.3 58.7
O4 -79.8 -28.0 33.9
C5 -192.7 -19.7 111.0
Br6 -309.2 127.1 54.4
H7 157.3 -197.3 -106.3
H8 302.8 -39.8 -197.8
H9 71.4 -41.3 -265.7
H10 205.4 128.3 19.1
H11 -9.7 132.6 138.3
H12 -168.0 0.0 220.8
H13 -254.0 -105.0 94.7

Forces:
Si1 3.144 1.160 -0.724
C2 -0.334 0.803 0.768
C3 1.731 -0.620 -0.790
O4 -1.162 -0.952 -0.379
C5 0.500 1.444 2.417
Br6 -0.129 0.436 0.038
H7 -0.514 -1.344 0.502
H8 -1.719 -0.003 0.502
H9 -0.632 0.076 -0.264
H10 -0.074 0.072 -0.309
H11 0.134 0.668 0.510
H12 -0.736 -0.562 -2.387
H13 -0.210 -1.182 0.113

Bond to hydrogen, length, relaxed length, force on H away from its neighbour:
Si1–H7 143.1 147.5 1.430
Si1–H8 155.4 147.6 -1.774
Si1–H9 145.3 147.5 0.592
C2–H10 108.4 108.2 -0.094
C3–H11 107.0 108.6 0.769
C5–H12 114.3 108.6 -2.550
C5–H13 106.3 108.1 1.052

C=C(CO/C=C/c1ccc(C#N)cc1)NC(C)=O

Energy above the relaxed shape: 310 zJ

Positions:
C1 71.0 -248.5 207.8
C2 158.1 -178.5 140.7
C3 189.6 -218.0 -6.7
O4 208.3 -110.0 -95.6
C5 100.8 -38.9 -131.9
C6 -17.9 -49.9 -97.2
C7 -139.3 16.2 -143.9
C8 -252.5 34.9 -68.8
C9 -360.7 116.0 -114.5
C10 -351.2 182.7 -238.4
C11 -459.0 265.6 -275.2
N12 -548.9 325.7 -313.2
C13 -238.9 172.2 -315.0
C14 -138.1 94.8 -262.3
N15 231.8 -69.6 176.4
C16 237.9 -11.6 302.9
C17 315.1 115.3 316.7
O18 176.7 -58.2 387.3
H19 10.3 -321.0 165.6
H20 51.6 -225.7 314.7
H21 278.2 -272.4 -10.0
H22 104.8 -279.7 -39.6
H23 124.6 47.0 -205.8
H24 -44.7 -125.4 -15.5
H25 -253.1 -21.2 27.3
H26 -452.6 127.7 -48.7
H27 -239.6 221.7 -407.0
H28 -46.1 83.0 -328.4
H29 285.6 -19.3 110.3
H30 376.4 108.8 402.1
H31 252.8 208.2 315.6
H32 390.7 129.0 226.5

Forces:
C1 -1.068 1.312 5.682
C2 1.652 0.247 -5.283
C3 -3.997 0.802 1.610
O4 1.164 0.370 0.289
C5 9.173 5.082 -6.145
C6 -12.195 -5.128 6.577
C7 0.967 4.532 -2.827
C8 -2.232 -0.916 1.886
C9 -0.012 -0.965 1.870
C10 -1.762 -0.688 3.830
C11 0.298 -0.688 -0.469
N12 -1.703 1.431 -0.516
C13 0.582 -1.513 2.115
C14 4.549 -1.922 -3.434
N15 1.923 2.325 2.137
C16 2.641 2.824 -7.955
C17 2.458 2.120 -5.329
O18 -5.282 -3.962 9.493
H19 -1.073 -2.174 -1.698
H20 0.318 -0.405 -1.636
H21 2.467 -1.452 -0.163
H22 0.566 0.008 -0.132
H23 0.285 -2.739 1.850
H24 0.838 1.516 -1.797
H25 -0.900 1.135 -0.944
H26 2.156 -0.202 -1.720
H27 0.990 0.855 -1.984
H28 -1.907 0.363 1.461
H29 0.335 -0.280 -1.715
H30 0.669 0.216 1.863
H31 0.476 -1.685 0.414
H32 -2.378 -0.418 2.673

Bond to hydrogen, length, relaxed length, force on H away from its neighbour:
C1–H19 103.5 108.2 2.843
C1–H20 111.0 107.5 -1.714
C3–H21 104.0 108.9 2.866
C3–H22 109.9 109.0 -0.402
C5–H23 115.8 108.2 -3.154
C6–H24 114.4 108.2 -2.480
C8–H25 111.3 108.2 -1.383
C9–H26 113.6 108.0 -2.760
C13–H27 104.5 107.9 2.146
C14–H28 113.9 108.0 -2.426
N15–H29 99.0 100.7 1.185
C17–H30 105.3 108.6 1.887
C17–H31 111.9 108.9 -1.669
C17–H32 118.5 108.8 -3.600

C[C@@H](Cl)CC(=O)O

Energy above the relaxed shape: 805 zJ

Positions:
C1 -161.3 -71.2 18.5
C2 -25.2 -110.3 23.6
Cl3 -0.7 -267.5 -78.2
C4 72.6 -16.8 -62.8
C5 89.0 117.3 36.1
O6 73.3 138.6 136.7
O7 164.9 210.6 -58.0
H8 -222.2 -130.3 78.1
H9 -214.3 -37.1 -74.0
H10 -164.2 30.2 86.2
H11 8.3 -122.9 109.6
H12 161.5 -49.3 -71.8
H13 42.2 -0.2 -148.6
H14 166.3 285.6 23.5

Forces:
C1 -3.816 8.278 1.810
C2 1.747 0.812 -17.894
Cl3 -0.559 0.156 1.490
C4 -7.038 2.886 19.458
C5 8.030 -7.876 -38.551
O6 -5.872 6.031 31.546
O7 -2.504 3.198 8.985
H8 -2.058 -2.430 1.078
H9 1.606 -1.373 0.761
H10 0.159 -3.083 -2.335
H11 4.807 -2.485 12.105
H12 10.182 -4.296 -0.046
H13 -5.685 3.411 -12.433
H14 1.002 -3.231 -5.976

Bond to hydrogen, length, relaxed length, force on H away from its neighbour:
C1–H8 103.7 108.7 3.213
C1–H9 111.9 109.0 -1.808
C1–H10 122.0 108.8 -3.863
C2–H11 93.2 108.6 13.241
C4–H12 95.1 109.1 10.993
C4–H13 92.5 109.0 14.009
O7–H14 110.8 96.6 -6.572